Bond lengths and angles of CC(=O)OCC[C@H](Br)[N+](=O)[O-], computed (gas phase, atoms numbered as in the SMILES, hydrogens last):

bond: length (Å)
C1-C2: 1.495
C2=O3: 1.202
C2-O4: 1.357
O4-C5: 1.431
C5-C6: 1.520
C6-C7: 1.511
C7-Br8: 1.928
C7-N9: 1.509
N9=O10: 1.218
N9-O11: 1.218

angle: value (degrees)
C1-C2-O3: 126.4
C1-C2-O4: 110.7
O3-C2-O4: 122.8
C2-O4-C5: 115.1
O4-C5-C6: 111.7
C5-C6-C7: 112.7
C6-C7-Br8: 111.3
C6-C7-N9: 111.7
Br8-C7-N9: 106.7
C7-N9-O10: 116.3
C7-N9-O11: 117.6
O10-N9-O11: 126.1